# Acidities, computed (isolated molecules, 298.15 K, from a machine-learned potential, ±0.4 kcal/mol)

## C#CC#[N+][O-]

{"ion_formed": "[C-]#CC#[N+][O-]", "atom": "C", "deprotonation_enthalpy_kcal_per_mol": 351.1}

## C#[N+][O-]

{"ion_formed": "[C-]#[N+][O-]", "atom": "C", "deprotonation_enthalpy_kcal_per_mol": 339.9}

## C=CCC#[N+][O-]

{"ion_formed": "C=C[CH-]C#[N+][O-]", "atom": "C", "deprotonation_enthalpy_kcal_per_mol": 353.5}

## CC#[N+][O-]

{"ion_formed": "[CH2-]C#[N+][O-]", "atom": "C", "deprotonation_enthalpy_kcal_per_mol": 367.8}

## CC(=O)C#[N+][O-]

{"ion_formed": "[CH2-]C(=O)C#[N+][O-]", "atom": "C", "deprotonation_enthalpy_kcal_per_mol": 344.6}